**Geometry, calculated (gas phase, Å, at the energy minimum)**

47
C20H25NO
H 1.75 -0.42 -2.32
C -0.30 -3.69 -2.43
H -1.67 1.51 3.24
H -0.49 0.01 -1.16
C 0.05 2.54 -0.16
H -1.00 -7.10 -4.00
C 0.52 -2.28 -0.65
H 0.92 3.99 3.88
H -2.25 3.17 1.57
C 0.48 0.12 -0.67
H 1.69 3.23 1.84
H -0.83 2.45 -0.81
H -1.47 4.01 4.00
H 0.88 2.87 -0.78
N -0.87 -3.75 -3.67
H -1.72 0.71 0.87
C 1.00 4.06 1.70
H 1.27 1.28 -2.31
H -1.54 -4.97 -5.15
H 0.04 1.85 3.09
C 1.56 0.44 -1.68
C 0.05 -4.85 -1.69
H 0.05 -7.01 -1.73
C 0.33 1.16 0.44
C -1.09 -4.95 -4.17
O 0.79 -1.12 -0.01
C -0.21 -6.10 -2.27
C -1.23 3.19 1.98
H 1.55 4.84 1.17
H 0.91 -5.57 0.16
C 0.87 -3.44 0.10
C -0.78 0.77 1.41
C -1.06 4.29 3.02
C 0.64 -4.69 -0.41
H -1.58 5.19 2.69
C -0.78 -6.16 -3.52
C -0.23 3.61 0.90
H 1.28 1.18 0.98
C -0.90 1.81 2.53
C -0.05 -2.40 -1.89
H -0.58 -0.21 1.83
H -0.64 4.49 0.39
H 2.49 0.69 -1.16
H 1.32 -3.30 1.07
C 0.46 4.55 3.06
H 0.68 5.60 3.24
H -0.33 -1.56 -2.50

Structure: C[C@@H](Oc1ccc2cccnc2c1)[C@@H]1CC[C@H]2CCC[C@H]2C1

24
C9H11NO2S
C 1.10 -1.59 0.51
H -1.34 2.29 -2.63
C -2.79 0.33 -0.50
H 0.40 -1.67 1.34
C 0.90 1.11 1.29
N -2.61 1.39 -1.30
C -1.47 1.44 -1.98
H 1.18 -1.54 -1.63
S 2.07 -0.11 0.79
C -1.85 -0.68 -0.33
H -0.01 -2.64 -0.96
C -0.65 -0.61 -1.04
H 0.26 1.49 0.52
H 1.61 1.14 3.27
H 0.24 2.34 2.86
H 0.46 0.59 -2.44
C 0.42 -1.65 -0.86
O 2.92 -0.39 1.91
H 1.85 -2.38 0.61
C -0.46 0.48 -1.89
H -3.72 0.30 0.04
H -2.05 -1.50 0.33
C 0.92 1.56 2.55
O 2.62 0.30 -0.47

Structure: C=CS(=O)(=O)CCc1ccncc1

40
C10H18N5O4PS2
C 1.91 -0.09 -0.48
O 2.12 1.31 -0.24
O 4.24 -0.28 -3.47
H 2.87 -1.59 -1.64
H 5.09 -0.14 -3.05
C 0.51 -0.22 -1.08
H 2.33 0.28 -3.24
H -3.64 -0.11 -2.27
H 3.34 0.33 1.65
N -0.89 -0.65 1.57
C -3.84 2.43 0.52
H 0.04 -0.26 1.45
C -1.98 -0.12 0.90
S 0.75 1.93 0.49
P -2.92 1.74 -0.90
H -0.49 1.64 -1.52
H 0.56 -0.25 -2.17
C 2.99 -0.70 1.59
H -4.25 1.66 1.17
H -4.65 3.03 0.11
H 3.46 1.32 -2.38
H 0.06 -1.15 -0.74
N 0.16 -1.78 3.32
H 2.65 -1.04 2.56
O 1.85 -0.80 0.73
O -3.12 -0.41 1.19
C -0.96 -1.63 2.53
H -4.51 -0.13 -0.71
C -4.12 0.50 -1.51
C 3.05 -0.55 -1.37
N -1.67 0.77 -0.13
N -1.97 -2.44 2.75
C -0.34 1.00 -0.66
H -4.93 1.05 -1.98
H 3.79 -1.35 1.24
H 3.98 -0.51 -0.80
H -3.19 3.09 1.09
N -0.00 -2.74 4.17
C 3.23 0.28 -2.64
S -1.51 -3.40 3.96

Structure: CO[C@@]1(CCO)C[C@@H](N(C(=O)Nc2nnsn2)P(C)C)SO1

40
C10H18N5O4PS2
S 1.05 -1.78 -0.76
C 0.63 -2.52 2.95
H -2.87 0.36 -3.45
H 0.03 -2.98 2.17
H -1.76 -1.04 4.17
C -1.45 -2.24 -3.27
H -0.43 -2.63 -3.35
C -0.77 0.66 -3.11
N 4.90 3.42 1.35
O 0.69 -0.87 -2.11
N 4.10 2.43 1.16
N 3.33 3.16 3.20
S 4.56 4.13 2.81
H 1.90 1.11 3.18
C 1.62 0.77 1.16
H -2.20 1.82 -4.19
H 1.69 -2.71 2.76
P 0.36 -0.72 3.09
O -1.59 -1.43 -2.12
C -1.47 -0.66 3.19
H -0.43 0.21 -4.04
H -1.97 -1.26 2.43
C -0.65 -0.38 -2.00
O 1.86 1.12 0.03
C -2.18 1.19 -3.30
H -2.14 -3.07 -3.14
C 3.22 2.30 2.20
H -3.42 2.29 -2.28
N 2.29 1.29 2.27
H 0.37 -2.97 3.91
H -1.85 0.19 -0.31
C -0.80 0.14 -0.58
C -0.03 -0.82 0.35
O -2.54 1.94 -2.15
H -1.80 0.37 3.11
H -0.37 1.13 -0.52
H -0.73 -1.53 0.78
H -0.09 1.48 -2.88
N 0.65 -0.18 1.47
H -1.70 -1.70 -4.18

Structure: CO[C@@]1(CCO)C[C@H](N(C(=O)Nc2nnsn2)P(C)C)SO1